# Reaction enthalpies from bond strengths (computed, gas phase, 298.15 K, bond dissociation enthalpies in kcal/mol, ±0.6 kcal/mol)

propanal, CCC=O + ammonia, N -> formamide, NC=O + ethane, CC; broken C-C in propanal, CCC=O 83.6, N-H in ammonia, N 107.2; formed C-N in formamide, NC=O 99.4, C-H in ethane, CC 101.0; ΔH 190.8 - 200.4 = -9.6 kcal/mol

CC(=O)OC(CC#N)CS(C)=O + hydrogen peroxide, OO -> CS(=O)CO + CC(=O)OC(O)CC#N; broken C-C in CC(=O)OC(CC#N)CS(C)=O 90.9, O-O in hydrogen peroxide, OO 50.1; formed C-O in CS(=O)CO 96.0, C-O in CC(=O)OC(O)CC#N 103.4; ΔH 141.0 - 199.4 = -58.4 kcal/mol

CC(=O)NC1CC(C(C)=O)C(=O)O1 + ammonia, N -> CC(=O)C1CC(N)OC1=O + acetamide, CC(N)=O; broken C-N in CC(=O)NC1CC(C(C)=O)C(=O)O1 100.2, N-H in ammonia, N 107.2; formed C-N in CC(=O)C1CC(N)OC1=O 93.5, N-H in acetamide, CC(N)=O 111.6; ΔH 207.4 - 205.1 = 2.3 kcal/mol